**Computed enthalpies of homolysis (isolated molecules, 298.15 K, machine-learned potential, ±1.9 kJ/mol)**

NCc1ccnc(O)n1

bond: radicals formed; enthalpy of homolysis (kJ/mol)
C-N: amino radical ([NH2]) + [CH2]c1ccnc(O)n1; 318.3
C-C: [CH2]N + Oc1n[c]ccn1; 388.7
C-O: NCc1ccn[c]n1 + hydroxyl radical ([OH]); 492.9
N-H: [NH]Cc1ccnc(O)n1 + hydrogen atom ([H]); 416.9
C-H: N[CH]c1ccnc(O)n1 + hydrogen atom ([H]); 332.9
C-H: NCc1[c]cnc(O)n1 + hydrogen atom ([H]); 484.3
C-H: NCc1c[c]nc(O)n1 + hydrogen atom ([H]); 449.5
O-H: NCc1ccnc([O])n1 + hydrogen atom ([H]); 431.3

CC(C)(C)C1(C)CO1

C-C: methyl radical ([CH3]) + C[C](C)C1(C)CO1; 354.6
C-C: tert-butyl radical (C[C](C)C) + C[C]1CO1; 378.4
C-C: CC(C)(C)[C]1CO1 + methyl radical ([CH3]); 391.0
C-H: [CH2]C(C)(C)C1(C)CO1 + hydrogen atom ([H]); 425.7
C-H: [CH2]C1(C(C)(C)C)CO1 + hydrogen atom ([H]); 417.4
C-H: CC(C)(C)C1(C)[CH]O1 + hydrogen atom ([H]); 430.6

CC(N)c1ccco1

C-C: methyl radical ([CH3]) + N[CH]c1ccco1; 293.7
C-N: C[CH]c1ccco1 + amino radical ([NH2]); 298.4
C-C: C[CH]N + [c]1ccco1; 438.6
C-H: [CH2]C(N)c1ccco1 + hydrogen atom ([H]); 429.1
C-H: C[C](N)c1ccco1 + hydrogen atom ([H]); 326.1
N-H: CC([NH])c1ccco1 + hydrogen atom ([H]); 423.1
C-H: CC(N)c1[c]cco1 + hydrogen atom ([H]); 500.9
C-H: CC(N)c1c[c]co1 + hydrogen atom ([H]); 500.6
C-H: CC(N)c1cc[c]o1 + hydrogen atom ([H]); 500.5

N#CCC1CCSC1

C-C: [C]#N + [CH2]C1CCSC1; 507.3
C-C: [CH2]C#N + [CH]1CCSC1; 342.8
C-H: N#C[CH]C1CCSC1 + hydrogen atom ([H]); 391.9
C-H: N#CC[C]1CCSC1 + hydrogen atom ([H]); 412.5
C-H: N#CCC1[CH]CSC1 + hydrogen atom ([H]); 412.3
C-H: N#CCC1C[CH]SC1 + hydrogen atom ([H]); 381.7
C-H: N#CCC1[CH]SCC1 + hydrogen atom ([H]); 381.4

NCCC(=S)CCl

C-N: amino radical ([NH2]) + [CH2]CC(=S)CCl; 363.6
C-C: [CH2]N + [CH2]C(=S)CCl; 270.3
C-C: [CH2]CN + S=[C]CCl; 365.6
C-C: NCC[C]=S + [CH2]Cl; 342.3
C-Cl: [CH2]C(=S)CCN + chlorine atom ([Cl]); 271.7
N-H: [NH]CCC(=S)CCl + hydrogen atom ([H]); 419.3
C-H: N[CH]CC(=S)CCl + hydrogen atom ([H]); 368.6
C-H: NC[CH]C(=S)CCl + hydrogen atom ([H]); 343.9
C-H: NCCC(=S)[CH]Cl + hydrogen atom ([H]); 332.5

NCC(CO)CC1CC1

C-N: amino radical ([NH2]) + [CH2]C(CO)CC1CC1; 367.3
C-C: [CH2]N + OC[CH]CC1CC1; 351.8
C-C: NC[CH]CC1CC1 + [CH2]O; 371.2
C-O: [CH2]C(CN)CC1CC1 + hydroxyl radical ([OH]); 406.8
C-C: NC[CH]CO + [CH2]C1CC1; 365.0
C-C: [CH2]C(CN)CO + [CH]1CC1; 411.0
N-H: [NH]CC(CO)CC1CC1 + hydrogen atom ([H]); 418.7
C-H: N[CH]C(CO)CC1CC1 + hydrogen atom ([H]); 390.8
C-H: NC[C](CO)CC1CC1 + hydrogen atom ([H]); 413.4
C-H: NCC([CH]O)CC1CC1 + hydrogen atom ([H]); 391.0
O-H: NCC(C[O])CC1CC1 + hydrogen atom ([H]); 448.5
C-H: NCC([CH]C1CC1)CO + hydrogen atom ([H]); 404.8
C-H: NCC(CO)C[C]1CC1 + hydrogen atom ([H]); 443.1
C-H: NCC(CO)CC1[CH]C1 + hydrogen atom ([H]); 454.8